**Calculated bond strengths (isolated molecules, 298.15 K, ±0.02 eV)**

CSc1ccc2cccc(-c3ccccc3)c2c1

| bond | radicals formed | bond dissociation enthalpy (eV) |
| --- | --- | --- |
| C-S | methyl radical ([CH3]) + [S]c1ccc2cccc(-c3ccccc3)c2c1 | 2.918 |
| C-S | C[S] + [c]1ccc2cccc(-c3ccccc3)c2c1 | 3.799 |
| C-C | CSc1ccc2ccc[c]c2c1 + phenyl radical ([c]1ccccc1) | 5.102 |
| C-H | [CH2]Sc1ccc2cccc(-c3ccccc3)c2c1 + hydrogen atom ([H]) | 4.089 |
| C-H | CSc1[c]cc2cccc(-c3ccccc3)c2c1 + hydrogen atom ([H]) | 4.917 |
| C-H | CSc1c[c]c2cccc(-c3ccccc3)c2c1 + hydrogen atom ([H]) | 4.899 |
| C-H | CSc1ccc2[c]ccc(-c3ccccc3)c2c1 + hydrogen atom ([H]) | 4.909 |
| C-H | CSc1ccc2c[c]cc(-c3ccccc3)c2c1 + hydrogen atom ([H]) | 4.895 |
| C-H | CSc1ccc2cc[c]c(-c3ccccc3)c2c1 + hydrogen atom ([H]) | 4.897 |
| C-H | CSc1ccc2cccc(-c3[c]cccc3)c2c1 + hydrogen atom ([H]) | 4.905 |
| C-H | CSc1ccc2cccc(-c3c[c]ccc3)c2c1 + hydrogen atom ([H]) | 4.879 |
| C-H | CSc1ccc2cccc(-c3cc[c]cc3)c2c1 + hydrogen atom ([H]) | 4.894 |
| C-H | CSc1[c]c2c(-c3ccccc3)cccc2cc1 + hydrogen atom ([H]) | 4.833 |

C=CC(OC(=O)CF)C(=O)O

| bond | radicals formed | bond dissociation enthalpy (eV) |
| --- | --- | --- |
| C-C | vinyl radical ([CH]=C) + O=C(O)[CH]OC(=O)CF | 4.192 |
| C-O | C=C[CH]C(=O)O + [O]C(=O)CF | 3.034 |
| C-O | C=CC([O])C(=O)O + O=[C]CF | 4.328 |
| C-C | C=CC(O[C]=O)C(=O)O + [CH2]F | 4.009 |
| C-F | [CH2]C(=O)OC(C=C)C(=O)O + fluorine atom ([F]) | 4.524 |
| C-C | C=C[CH]OC(=O)CF + O=[C]O | 3.209 |
| C-O | C=CC([C]=O)OC(=O)CF + hydroxyl radical ([OH]) | 4.747 |
| C-H | [CH]=CC(OC(=O)CF)C(=O)O + hydrogen atom ([H]) | 4.870 |
| C-H | C=[C]C(OC(=O)CF)C(=O)O + hydrogen atom ([H]) | 4.809 |
| C-H | C=C[C](OC(=O)CF)C(=O)O + hydrogen atom ([H]) | 3.528 |
| C-H | C=CC(OC(=O)[CH]F)C(=O)O + hydrogen atom ([H]) | 4.074 |
| O-H | C=CC(OC(=O)CF)C([O])=O + hydrogen atom ([H]) | 4.842 |

NC(=O)C=CCl

| bond | radicals formed | bond dissociation enthalpy (eV) |
| --- | --- | --- |
| C-N | amino radical ([NH2]) + O=[C]C=CCl | 4.273 |
| C-C | N[C]=O + [CH]=CCl | 4.326 |
| C-Cl | [CH]=CC(N)=O + chlorine atom ([Cl]) | 4.105 |
| N-H | [NH]C(=O)C=CCl + hydrogen atom ([H]) | 4.847 |
| C-H | NC(=O)[C]=CCl + hydrogen atom ([H]) | 4.863 |
| C-H | NC(=O)C=[C]Cl + hydrogen atom ([H]) | 4.752 |

N#Cc1cnc2c(n1)CCN(C(F)(F)F)C2(C(=O)O)C(=O)O

| bond | radicals formed | bond dissociation enthalpy (eV) |
| --- | --- | --- |
| C-C | [C]#N + O=C(O)C1(C(=O)O)c2nc[c]nc2CCN1C(F)(F)F | 5.398 |
| C-N | N#Cc1cnc2c(n1)CC[N]C2(C(=O)O)C(=O)O + F[C](F)F | 3.924 |
| C-F | N#Cc1cnc2c(n1)CCN([C](F)F)C2(C(=O)O)C(=O)O + fluorine atom ([F]) | 5.361 |
| C-C | N#Cc1cnc2c(n1)CCN(C(F)(F)F)[C]2C(=O)O + O=[C]O | 2.823 |
| C-O | N#Cc1cnc2c(n1)CCN(C(F)(F)F)C2([C]=O)C(=O)O + hydroxyl radical ([OH]) | 4.754 |
| C-H | N#Cc1[c]nc2c(n1)CCN(C(F)(F)F)C2(C(=O)O)C(=O)O + hydrogen atom ([H]) | 4.776 |
| C-H | N#Cc1cnc2c(n1)[CH]CN(C(F)(F)F)C2(C(=O)O)C(=O)O + hydrogen atom ([H]) | 3.862 |
| C-H | N#Cc1cnc2c(n1)C[CH]N(C(F)(F)F)C2(C(=O)O)C(=O)O + hydrogen atom ([H]) | 4.162 |
| O-H | N#Cc1cnc2c(n1)CCN(C(F)(F)F)C2(C([O])=O)C(=O)O + hydrogen atom ([H]) | 4.870 |

O=P(O)(O)OC=Cc1ccc(Cl)cc1

| bond | radicals formed | bond dissociation enthalpy (eV) |
| --- | --- | --- |
| O-P | O=[P](O)OC=Cc1ccc(Cl)cc1 + hydroxyl radical ([OH]) | 5.338 |
| O-P | O=[P](O)O + [O]C=Cc1ccc(Cl)cc1 | 3.497 |
| C-O | [O]P(=O)(O)O + [CH]=Cc1ccc(Cl)cc1 | 4.522 |
| C-C | [CH]=COP(=O)(O)O + Clc1cc[c]cc1 | 5.206 |
| C-Cl | O=P(O)(O)OC=Cc1cc[c]cc1 + chlorine atom ([Cl]) | 4.221 |
| O-H | [O]P(=O)(O)OC=Cc1ccc(Cl)cc1 + hydrogen atom ([H]) | 4.394 |
| C-H | O=P(O)(O)O[C]=Cc1ccc(Cl)cc1 + hydrogen atom ([H]) | 4.850 |
| C-H | O=P(O)(O)OC=[C]c1ccc(Cl)cc1 + hydrogen atom ([H]) | 4.666 |
| C-H | O=P(O)(O)OC=Cc1[c]cc(Cl)cc1 + hydrogen atom ([H]) | 4.886 |
| C-H | O=P(O)(O)OC=Cc1c[c]c(Cl)cc1 + hydrogen atom ([H]) | 4.959 |

OC1COC(Cl)C1

| bond | radicals formed | bond dissociation enthalpy (eV) |
| --- | --- | --- |
| C-O | hydroxyl radical ([OH]) + ClC1C[CH]CO1 | 4.106 |
| C-Cl | OC1C[CH]OC1 + chlorine atom ([Cl]) | 3.622 |
| O-H | [O]C1COC(Cl)C1 + hydrogen atom ([H]) | 4.658 |
| C-H | O[C]1COC(Cl)C1 + hydrogen atom ([H]) | 4.221 |
| C-H | OC1[CH]OC(Cl)C1 + hydrogen atom ([H]) | 4.148 |
| C-H | OC1CO[C](Cl)C1 + hydrogen atom ([H]) | 4.204 |
| C-H | OC1[CH]C(Cl)OC1 + hydrogen atom ([H]) | 4.315 |

N#CCC(=O)Nc1cccc(F)c1

| bond | radicals formed | bond dissociation enthalpy (eV) |
| --- | --- | --- |
| C-C | [C]#N + [CH2]C(=O)Nc1cccc(F)c1 | 5.010 |
| C-C | [CH2]C#N + O=[C]Nc1cccc(F)c1 | 3.461 |
| C-N | N#CC[C]=O + [NH]c1cccc(F)c1 | 3.801 |
| C-N | N#CCC([NH])=O + Fc1c[c]ccc1 | 4.911 |
| C-F | N#CCC(=O)Nc1c[c]ccc1 + fluorine atom ([F]) | 5.484 |
| C-H | N#C[CH]C(=O)Nc1cccc(F)c1 + hydrogen atom ([H]) | 3.956 |
| N-H | N#CCC(=O)[N]c1cccc(F)c1 + hydrogen atom ([H]) | 4.287 |
| C-H | N#CCC(=O)Nc1[c]ccc(F)c1 + hydrogen atom ([H]) | 4.966 |
| C-H | N#CCC(=O)Nc1c[c]cc(F)c1 + hydrogen atom ([H]) | 4.920 |
| C-H | N#CCC(=O)Nc1cc[c]c(F)c1 + hydrogen atom ([H]) | 5.032 |
| C-H | N#CCC(=O)Nc1[c]c(F)ccc1 + hydrogen atom ([H]) | 5.024 |

C=CC(OC#N)c1ccc(C#N)cc1

| bond | radicals formed | bond dissociation enthalpy (eV) |
| --- | --- | --- |
| C-C | vinyl radical ([CH]=C) + N#CO[CH]c1ccc(C#N)cc1 | 3.877 |
| C-O | C=C[CH]c1ccc(C#N)cc1 + N#C[O] | 1.873 |
| C-O | C=CC([O])c1ccc(C#N)cc1 + [C]#N | 4.744 |
| C-C | C=C[CH]OC#N + N#Cc1cc[c]cc1 | 3.842 |
| C-C | C=CC(OC#N)c1cc[c]cc1 + [C]#N | 5.758 |
| C-H | [CH]=CC(OC#N)c1ccc(C#N)cc1 + hydrogen atom ([H]) | 4.880 |
| C-H | C=[C]C(OC#N)c1ccc(C#N)cc1 + hydrogen atom ([H]) | 4.757 |
| C-H | C=C[C](OC#N)c1ccc(C#N)cc1 + hydrogen atom ([H]) | 3.476 |
| C-H | C=CC(OC#N)c1[c]cc(C#N)cc1 + hydrogen atom ([H]) | 4.936 |
| C-H | C=CC(OC#N)c1c[c]c(C#N)cc1 + hydrogen atom ([H]) | 4.984 |